Calculated geometry and vibrations (isolated molecules, Å, at the energy minimum)

C1CCC(O[C@@H]2N[C@@H]3NCC[C@H]3[C@@H]2NC[C@@H]2CCCO2)C1, C16H29N3O2

Frequencies (harmonic, cm-1): 14, 18, 21, 31, 40, 48, 74, 82, 120, 121, 145, 168, 214, 228, 240, 251, 270, 292, 326, 336, 451, 467, 512, 523, 544, 568, 597, 614, 618, 656, 669, 694, 719, 773, 793, 804, 822, 834, 855, 868, 887, 898, 900, 910, 917, 926, 935, 949, 960, 964, 982, 987, 995, 997, 1015, 1026, 1036, 1046, 1059, 1084, 1097, 1123, 1136, 1143, 1152, 1155, 1163, 1167, 1194, 1204, 1206, 1207, 1214, 1219, 1224, 1232, 1243, 1269, 1273, 1276, 1278, 1282, 1299, 1302, 1314, 1318, 1319, 1330, 1338, 1343, 1344, 1355, 1359, 1361, 1370, 1378, 1394, 1395, 1401, 1418, 1426, 1445, 1449, 1469, 1487, 1492, 1497, 1498, 1500, 1502, 1505, 1509, 1518, 1526, 1534, 2936, 2958, 2970, 3002, 3007, 3008, 3010, 3028, 3044, 3047, 3053, 3056, 3056, 3057, 3067, 3068, 3068, 3095, 3098, 3108, 3109, 3115, 3116, 3124, 3127, 3128, 3486, 3506, 3571
Zero-point energy: 1190.7 kJ/mol
Entropy at 298.15 K (vibrations below 60 cm^-1 counted as 60): 619.7 J/(mol K)
Rotational constants (GHz): 0.300, 0.236, 0.145

50
C16H29N3O2
C -3.537 -2.708 1.910
C -2.676 -2.239 3.109
C -1.568 -1.355 2.505
C -2.020 -1.075 1.078
O -0.902 -0.691 0.305
C -1.202 -0.130 -0.948
N -1.465 -1.152 -1.974
C -0.439 -1.006 -2.980
N 0.056 -2.162 -3.711
C 1.383 -1.664 -4.176
C 1.797 -0.429 -3.290
C 0.745 -0.487 -2.201
C 0.096 0.628 -1.414
N 0.899 1.210 -0.367
C 0.227 2.302 0.319
C 1.120 2.888 1.395
C 2.449 3.450 0.898
C 3.381 3.165 2.070
C 2.864 1.812 2.528
O 1.451 1.854 2.334
C -2.710 -2.374 0.669
H -3.797 -3.763 1.968
H -4.473 -2.149 1.886
H -3.280 -1.687 3.826
H -2.247 -3.085 3.642
H -0.626 -1.900 2.441
H -1.380 -0.442 3.066
H -2.755 -0.257 1.067
H -2.067 0.534 -0.836
H -2.402 -1.101 -2.342
H -0.708 -0.259 -3.743
H 0.203 -2.898 -3.027
H 1.302 -1.366 -5.219
H 2.110 -2.471 -4.120
H 2.816 -0.509 -2.920
H 1.717 0.493 -3.866
H 1.012 -1.276 -1.488
H -0.206 1.428 -2.099
H 1.080 0.492 0.327
H -0.005 3.085 -0.409
H -0.716 1.988 0.785
H 0.558 3.659 1.932
H 2.374 4.506 0.648
H 2.765 2.896 0.014
H 3.244 3.906 2.859
H 4.433 3.141 1.794
H 3.294 1.009 1.921
H 3.055 1.599 3.579
H -1.939 -3.125 0.489
H -3.308 -2.287 -0.236

FC(F)n1cccn1, C4H4F2N2

Frequencies (harmonic, cm-1): 18, 116, 233, 414, 456, 619, 635, 665, 768, 835, 864, 909, 931, 990, 1064, 1094, 1117, 1144, 1231, 1277, 1377, 1383, 1432, 1439, 1488, 1567, 3173, 3260, 3272, 3289
Zero-point energy: 221.7 kJ/mol
Entropy at 298.15 K (vibrations below 60 cm^-1 counted as 60): 342.1 J/(mol K)
Rotational constants (GHz): 4.927, 1.469, 1.411

12
C4H4F2N2
F 1.758 -0.877 -1.668
C 1.193 0.302 -1.337
F 2.189 1.076 -0.860
N 0.199 0.111 -0.347
C 0.337 -0.435 0.890
C -0.909 -0.413 1.459
C -1.743 0.169 0.479
N -1.071 0.486 -0.617
H 0.737 0.762 -2.207
H 1.290 -0.784 1.245
H -1.182 -0.766 2.437
H -2.799 0.369 0.526

C[C@@](CCc1ccncn1)(OC(F)(F)F)c1nccn1C#N, C13H12F3N5O

Frequencies (harmonic, cm-1): 26, 37, 46, 57, 66, 77, 93, 120, 146, 152, 181, 206, 225, 252, 273, 315, 322, 338, 345, 371, 415, 432, 465, 479, 509, 523, 542, 591, 610, 619, 624, 646, 678, 685, 699, 732, 753, 775, 811, 839, 851, 882, 891, 917, 940, 980, 985, 1000, 1010, 1020, 1057, 1082, 1097, 1111, 1134, 1144, 1185, 1187, 1199, 1208, 1220, 1232, 1257, 1285, 1289, 1302, 1308, 1338, 1351, 1373, 1395, 1421, 1424, 1443, 1478, 1487, 1501, 1505, 1510, 1538, 1586, 1601, 1628, 2314, 3053, 3065, 3071, 3103, 3118, 3158, 3166, 3174, 3190, 3208, 3267, 3293
Zero-point energy: 655.6 kJ/mol
Entropy at 298.15 K (vibrations below 60 cm^-1 counted as 60): 594.5 J/(mol K)
Rotational constants (GHz): 0.577, 0.221, 0.214

34
C13H12F3N5O
C -1.488 -2.340 -0.084
C -0.831 -1.133 -0.729
C 0.645 -1.398 -1.049
C 1.565 -1.442 0.172
C 1.991 -0.080 0.650
C 1.892 0.314 1.979
C 2.334 1.589 2.298
N 2.835 2.426 1.386
C 2.888 1.947 0.143
N 2.498 0.745 -0.274
O -1.378 -0.837 -2.046
C -2.707 -0.805 -2.236
F -2.938 -0.189 -3.381
F -3.248 -2.024 -2.313
F -3.359 -0.153 -1.267
C -0.998 0.077 0.148
N -1.372 0.065 1.395
C -1.348 1.379 1.823
C -0.954 2.204 0.821
N -0.723 1.370 -0.269
C -0.311 1.795 -1.479
N 0.050 2.207 -2.499
H -0.975 -2.571 0.845
H -1.415 -3.188 -0.760
H -2.529 -2.151 0.158
H 0.684 -2.346 -1.584
H 1.003 -0.626 -1.730
H 1.116 -1.996 0.996
H 2.471 -1.978 -0.117
H 1.469 -0.339 2.729
H 2.280 1.960 3.313
H 3.288 2.609 -0.614
H -1.621 1.645 2.828
H -0.812 3.266 0.745

C=Cc1cc(OC)c(S(C)(=O)=O)cc1B(O)O, C10H13BO5S

Frequencies (harmonic, cm-1): 43, 46, 56, 72, 92, 117, 137, 159, 166, 200, 214, 219, 255, 258, 281, 305, 331, 335, 370, 414, 448, 480, 514, 522, 526, 534, 550, 601, 609, 641, 682, 718, 732, 740, 783, 793, 882, 941, 957, 965, 981, 985, 1015, 1032, 1042, 1068, 1109, 1121, 1181, 1186, 1198, 1222, 1272, 1299, 1310, 1336, 1348, 1367, 1377, 1395, 1443, 1456, 1458, 1470, 1485, 1508, 1516, 1532, 1589, 1640, 1676, 3033, 3063, 3107, 3149, 3167, 3168, 3180, 3187, 3213, 3223, 3244, 3848, 3886
Zero-point energy: 602.8 kJ/mol
Entropy at 298.15 K (vibrations below 60 cm^-1 counted as 60): 559.7 J/(mol K)
Rotational constants (GHz): 0.590, 0.317, 0.219

30
C10H13BO5S
C 2.545 0.488 -2.871
C 2.561 0.497 -1.535
C 1.390 0.191 -0.693
C 0.115 0.492 -1.188
C -1.032 0.190 -0.466
O -2.283 0.483 -0.879
C -2.436 0.990 -2.195
C -0.900 -0.430 0.785
S -2.297 -0.951 1.733
C -3.139 0.548 2.127
O -1.784 -1.498 2.957
O -3.154 -1.745 0.906
C 0.364 -0.707 1.280
C 1.535 -0.407 0.574
B 2.898 -0.785 1.256
O 2.998 -1.809 2.155
O 4.034 -0.076 1.005
H 1.658 0.230 -3.435
H 3.438 0.715 -3.434
H 3.485 0.705 -1.016
H 0.037 0.992 -2.141
H -3.505 1.077 -2.353
H -2.013 0.300 -2.926
H -1.968 1.969 -2.297
H -2.482 1.171 2.726
H -4.014 0.251 2.701
H -3.431 1.035 1.202
H 0.406 -1.164 2.261
H 2.197 -2.322 2.258
H 4.775 -0.429 1.504

CS(=O)(=O)C=C=Cc1ccc(Cl)cc1, C10H9ClO2S

Frequencies (harmonic, cm-1): 16, 30, 36, 85, 107, 178, 216, 223, 275, 292, 328, 344, 352, 400, 414, 434, 462, 517, 532, 570, 640, 696, 701, 709, 753, 835, 840, 848, 849, 889, 967, 972, 974, 988, 1034, 1082, 1121, 1126, 1168, 1198, 1218, 1250, 1303, 1329, 1353, 1375, 1404, 1455, 1457, 1460, 1533, 1618, 1643, 2008, 3064, 3152, 3169, 3170, 3181, 3182, 3183, 3214, 3215
Zero-point energy: 437.5 kJ/mol
Entropy at 298.15 K (vibrations below 60 cm^-1 counted as 60): 490.4 J/(mol K)
Rotational constants (GHz): 1.558, 0.195, 0.183

23
C10H9ClO2S
C 1.006 1.191 -2.748
S 1.457 -0.471 -3.120
O 2.679 -0.459 -3.867
O 0.308 -1.144 -3.649
C 1.806 -1.194 -1.544
C 1.562 -0.586 -0.419
C 1.260 0.054 0.687
C -0.054 0.001 1.340
C -1.131 -0.684 0.769
C -2.363 -0.718 1.402
C -2.522 -0.061 2.618
Cl -4.058 -0.104 3.410
C -1.470 0.629 3.202
C -0.240 0.656 2.558
H 1.849 1.702 -2.293
H 0.133 1.198 -2.102
H 0.767 1.632 -3.714
H 2.212 -2.195 -1.624
H 2.026 0.664 1.155
H -1.003 -1.192 -0.178
H -3.196 -1.245 0.963
H -1.615 1.134 4.146
H 0.586 1.191 3.009

C[Si](C)(CC#N)c1nnn[nH]1, C5H9N5Si

Frequencies (harmonic, cm-1): 50, 72, 95, 118, 127, 137, 171, 188, 194, 204, 290, 305, 371, 420, 493, 652, 663, 695, 707, 721, 744, 763, 780, 832, 856, 870, 953, 994, 1067, 1071, 1090, 1169, 1174, 1252, 1299, 1303, 1313, 1369, 1444, 1455, 1458, 1465, 1470, 1517, 2277, 3033, 3039, 3062, 3118, 3119, 3124, 3126, 3132, 3591
Zero-point energy: 388.8 kJ/mol
Entropy at 298.15 K (vibrations below 60 cm^-1 counted as 60): 464.2 J/(mol K)
Rotational constants (GHz): 1.240, 0.866, 0.613

20
C5H9N5Si
C 1.160 -0.632 -1.612
Si -0.130 -0.539 -0.283
C -1.700 -1.424 -0.693
C 0.617 -1.229 1.325
C 1.657 -0.321 1.771
N 2.431 0.499 2.038
C -0.546 1.255 0.059
N -1.660 1.827 -0.375
N -1.605 3.128 0.015
N -0.516 3.366 0.662
N 0.162 2.210 0.696
H 1.409 -1.670 -1.841
H 2.075 -0.121 -1.310
H 0.797 -0.162 -2.526
H -2.415 -1.350 0.125
H -2.158 -0.971 -1.572
H -1.515 -2.478 -0.903
H -0.147 -1.311 2.099
H 1.037 -2.220 1.152
H 1.048 2.143 1.175